## Calculated deprotonation enthalpies (gas phase, 298.15 K, ±1.8 kJ/mol)

### NCC1=NOCC1

ion formed: atom; deprotonation enthalpy (kJ/mol)
- [NH-]CC1=NOCC1: N; 1610.3

### Nc1ccc(C2=NOCC2)cc1

- [NH-]c1ccc(C2=NOCC2)cc1: N; 1487.5

### O=C(O)CC1=NOCC1

- O=C([O-])CC1=NOCC1: O; 1402.6
- O=C(O)[CH-]C1=NOCC1: C; 1441.4

### OC1=NOCC1

- [O-]C1=NOCC1: O; 1435.3

### SC1=NOCC1

- [S-]C1=NOCC1: S; 1395.2